**Computed bonds broken and formed (gas phase, 298.15 K, bond dissociation enthalpies in kcal/mol, ±0.5 kcal/mol)**

O=C(NCCO)OC[N+](=O)[O-] + hydrogen peroxide, OO → OCCNO + O=C(O)OC[N+](=O)[O-]
Broken: N-C in O=C(NCCO)OC[N+](=O)[O-] 106.5, O-O in hydrogen peroxide, OO 50.1
Formed: N-O in OCCNO 63.0, C-O in O=C(O)OC[N+](=O)[O-] 114.5
ΔH = 156.6 - 177.5 = -20.9 kcal/mol

CSC(O)S + ammonia, N → CSC(N)S + water, O
Broken: C-O in CSC(O)S 86.3, N-H in ammonia, N 107.2
Formed: C-N in CSC(N)S 77.7, O-H in water, O 118.6
ΔH = 193.5 - 196.3 = -2.8 kcal/mol